## Computed effects of one substituent (gas phase, 298.15 K, machine-learned potential, ±0.02 eV)

### Bond dissociation enthalpy

substituent	molecule	product	bond dissociation enthalpy (eV)
ethynyl	C#Cc1ccc(C(C)=O)s1	C#Cc1[c]cc(C(C)=O)s1 + [H]	5.055
bromo	CC(=O)c1ccc(Br)s1	CC(=O)c1c[c]c(Br)s1 + [H]	5.069
methylthio	CSc1ccc(C(C)=O)s1	CSc1[c]cc(C(C)=O)s1 + [H]	5.039
methyl	CC(=O)c1ccc(C)s1	CC(=O)c1c[c]c(C)s1 + [H]	5.005
nitro	CC(=O)c1ccc([N+](=O)[O-])s1	CC(=O)c1c[c]c([N+](=O)[O-])s1 + [H]	5.130

### Deprotonation enthalpy

substituent	molecule	product	deprotonation enthalpy (eV)
ethyl	CCc1cc2cccc(F)c2[nH]1	CCc1cc2cccc(F)c2[n-]1	15.001
cyclopropyl	Fc1cccc2cc(C3CC3)[nH]c12	Fc1cccc2cc(C3CC3)[n-]c12	14.922
hydroxymethyl	OCc1cc2cccc(F)c2[nH]1	OCc1cc2cccc(F)c2[n-]1	14.710
amino	Nc1cc2cccc(F)c2[nH]1	Nc1cc2cccc(F)c2[n-]1	14.906
aminomethyl	NCc1cc2cccc(F)c2[nH]1	NCc1cc2cccc(F)c2[n-]1	14.923

### Oxime formation with NO

substituent	molecule	product	reaction enthalpy (eV)
cyano	N#CCC(=O)COC(F)(F)F	N#CCC(COC(F)(F)F)=NO + O	-0.566
H	CC(=O)COC(F)(F)F	CC(COC(F)(F)F)=NO + O	-0.514
fluoromethyl	O=C(CCF)COC(F)(F)F	ON=C(CCF)COC(F)(F)F + O	-0.552
methylsulfonyl	CS(=O)(=O)CC(=O)COC(F)(F)F	CS(=O)(=O)CC(COC(F)(F)F)=NO + O	-0.588
2-thienyl	O=C(COC(F)(F)F)Cc1cccs1	ON=C(COC(F)(F)F)Cc1cccs1 + O	-0.537